**Geometry (calculated, gas phase, Å, at the energy minimum)**

16
C5H8F2O
C 0.344 -1.662 1.367
O 1.825 -1.147 -0.441
H -0.064 2.914 -0.211
H -0.826 1.302 -1.921
C -0.128 0.977 -1.148
H -0.098 -0.880 1.981
C -0.392 -0.482 -0.823
C 0.711 -1.104 0.027
H 0.882 1.051 -1.548
F 0.584 1.495 1.055
H -1.300 1.823 0.455
C -0.294 1.882 0.047
H -0.448 -1.065 -1.744
H -0.408 -2.442 1.248
H 1.234 -2.062 1.842
F -1.623 -0.600 -0.188

Structure: CC(=O)[C@@H](F)CCF

20
C6H8BrNO4
H -0.495 -1.084 -2.053
O 1.773 2.620 -0.273
O 0.309 -2.318 1.509
C 0.957 -0.049 -0.834
H 1.481 0.305 -1.716
O -1.740 -2.990 1.271
H -1.795 0.718 0.931
N -0.809 -2.244 1.019
H -0.317 0.079 1.652
C 0.045 1.006 -0.221
C -1.044 -1.145 0.023
Br -1.046 1.834 -1.636
H 2.160 3.352 0.223
H -2.053 -1.311 -0.333
C 0.753 2.152 0.464
H 0.520 -2.177 -1.112
C -0.858 0.215 0.715
C 0.010 -1.217 -1.099
O 0.456 2.583 1.545
H 1.691 -0.329 -0.076

Structure: O=C(O)[C@@]1(Br)CC[C@@H]([N+](=O)[O-])C1